Calculated geometry (isolated molecules, Å, at the energy minimum):

**N#CC/C=C/CCF, C6H8FN**

Rotational constants (GHz): 4.048, 0.882, 0.850

16
C6H8FN
N -1.4031 -3.1680 0.8460
C -0.3538 -2.7325 0.6342
C 0.9594 -2.1555 0.3528
C 0.8872 -0.7446 -0.1672
C -0.2300 -0.0411 -0.3268
C -0.2613 1.3662 -0.8321
C -0.7324 2.3467 0.2202
F 0.1890 2.3998 1.2561
H 1.4651 -2.7989 -0.3689
H 1.5512 -2.1904 1.2690
H 1.8442 -0.3005 -0.4140
H -1.1838 -0.4894 -0.0651
H -0.9486 1.4416 -1.6788
H 0.7257 1.6699 -1.1823
H -0.8201 3.3516 -0.1903
H -1.6889 2.0452 0.6471

**CC(=O)Nc1nnn(/C=C(/c2ncncn2)S(N)(=O)=O)n1, C8H9N9O3S**

Rotational constants (GHz): 0.641, 0.170, 0.150

30
C8H9N9O3S
C -1.7231 -3.3249 3.8550
C -1.2725 -2.5134 2.6702
O -1.7095 -1.4126 2.4180
N -0.2961 -3.1200 1.9045
C 0.3422 -2.5337 0.8372
N 1.3330 -3.1787 0.1682
N 1.7208 -2.3566 -0.7672
N 0.9814 -1.2662 -0.6284
C 1.0740 -0.1522 -1.4689
C 0.7730 1.0920 -1.0805
C 0.6197 2.1265 -2.1279
N 1.5072 2.1523 -3.1216
C 1.2794 3.0971 -4.0327
N 0.2760 3.9700 -4.0205
C -0.5574 3.8235 -2.9911
N -0.4455 2.9243 -2.0190
S 0.6472 1.6453 0.6256
N -0.8479 1.3953 1.1591
O 0.8545 3.0501 0.5443
O 1.5249 0.8099 1.3696
N 0.0822 -1.3383 0.3551
H -2.7804 -3.1423 4.0168
H -1.5458 -4.3906 3.7298
H -1.1788 -2.9798 4.7331
H 0.0413 -4.0311 2.1608
H 1.3524 -0.3817 -2.4870
H 1.9787 3.1598 -4.8558
H -1.4045 4.4943 -2.9430
H -1.5403 1.9644 0.6952
H -1.0862 0.4170 1.3013

**CC(=O)Nc1nnn(/C=C(\c2ncncn2)S(N)(=O)=O)n1, C8H9N9O3S**

Rotational constants (GHz): 0.477, 0.202, 0.154

30
C8H9N9O3S
C -1.0269 -1.4782 2.6456
C 0.1223 -1.8615 3.5295
O -0.0074 -2.3871 4.6108
N 1.4094 -1.6041 3.0669
C 1.8328 -1.0219 1.9039
N 3.1663 -0.9869 1.6134
N 3.2667 -0.3681 0.4791
N 2.0275 -0.0627 0.1043
C 1.8039 0.6716 -1.0556
C 0.6161 0.8896 -1.6239
C -0.6883 0.2774 -1.2910
N -1.7289 1.1046 -1.1721
C -2.8860 0.4981 -0.9143
N -3.0681 -0.8136 -0.7928
C -1.9594 -1.5324 -0.9646
N -0.7442 -1.0516 -1.2101
S 0.6014 1.9930 -3.0084
N -0.0080 3.3527 -2.3459
O 1.9494 2.2976 -3.3599
O -0.3049 1.4209 -3.9472
N 1.0883 -0.4409 0.9828
H -1.0497 -0.4008 2.4927
H -0.9211 -1.9374 1.6646
H -1.9394 -1.8112 3.1268
H 2.1449 -1.9188 3.6806
H 2.7063 1.1058 -1.4594
H -3.7556 1.1307 -0.7972
H -2.0558 -2.6084 -0.9005
H 0.4255 4.1777 -2.7343
H -1.0175 3.3657 -2.3237